Electron affinities of radicals (computed, isolated molecules, 298.15 K, ±2 kJ/mol):

radical: anion; electron affinity (kJ/mol)
- [C]#Cc1cncc(SC)c1: [C-]#Cc1cncc(SC)c1; 336